Conformers of C#C[C@H]1C[C@@H](CO)CCC1=O (computed, gas phase, atoms numbered as in the SMILES, hydrogens last, from a machine-learned potential, ±0.004 eV):

{"conformer": "1", "shape": "C4-C5-C6-O7 -176°; C5-C6-O7-H19 -180°", "relative_energy_ev": 0.000}
{"conformer": "2", "shape": "C4-C5-C6-O7 -62°; C5-C6-O7-H19 178°", "relative_energy_ev": 0.004}
{"conformer": "3", "shape": "C4-C5-C6-O7 -178°; C5-C6-O7-H19 70°", "relative_energy_ev": 0.018}
{"conformer": "4", "shape": "C4-C5-C6-O7 -64°; C5-C6-O7-H19 75°", "relative_energy_ev": 0.021}
{"conformer": "5", "shape": "C4-C5-C6-O7 68°; C5-C6-O7-H19 -178°", "relative_energy_ev": 0.139}